Heats of reaction (computed, isolated molecules, 298.15 K, ±2 kJ/mol):

reaction: type | heat of reaction (kJ/mol)
N#CC=CC1CC1 + Cl -> N#CCC(Cl)C1CC1: addition of hydrogen chloride to the C=C bond | -58.9
N#CC=CC1CC1 + O -> NC(=O)C=CC1CC1: addition of water to the C≡N bond | -74.4
N#CC=CC1CCC1 + O -> N#CCC(O)C1CCC1: addition of water to the C=C bond | -38.9
N#CC=CC1CCC1 + C=CC=C -> N#CC1CC=CCC1C1CCC1: Diels-Alder reaction with 1,3-butadiene | -163.0
N#CC=CC=[N+]=[N-] + O -> N#CC(O)CC=[N+]=[N-]: addition of water to the C=C bond | 5.5
N#CC=CC=[N+]=[N-] + O -> N#CCC(O)C=[N+]=[N-]: addition of water to the C=C bond | -8.9